## Effects of one substituent (calculated, isolated molecules, 298.15 K, from a machine-learned potential, ±0.02 eV)

### Bond dissociation enthalpy

substituent,molecule,product,bond dissociation enthalpy (eV)
allyl,C=CCCC(=O)OC(C=C)CC,C=CCC[C]=O + C=CC([O])CC,4.357
ethyl,C=CC(CC)OC(=O)CCC,C=CC([O])CC + CCC[C]=O,4.363
isopropyl,C=CC(CC)OC(=O)CC(C)C,C=CC([O])CC + CC(C)C[C]=O,4.367
cyanomethyl,C=CC(CC)OC(=O)CCC#N,C=CC([O])CC + N#CCC[C]=O,4.424
H,C=CC(CC)OC(C)=O,C=CC([O])CC + C[C]=O,4.358
methylthio,C=CC(CC)OC(=O)CSC,C=CC([O])CC + CSC[C]=O,4.359

substituent,molecule,product,bond dissociation enthalpy (eV)
fluoro,Fc1ccc(-c2ccccc2)[nH]1,Fc1[c]cc(-c2ccccc2)[nH]1 + [H],5.259
formyl,O=Cc1ccc(-c2ccccc2)[nH]1,O=Cc1[c]cc(-c2ccccc2)[nH]1 + [H],5.190
vinyl,C=Cc1ccc(-c2ccccc2)[nH]1,C=Cc1[c]cc(-c2ccccc2)[nH]1 + [H],5.169
silyl,[SiH3]c1ccc(-c2ccccc2)[nH]1,[SiH3]c1[c]cc(-c2ccccc2)[nH]1 + [H],5.144
methylthio,CSc1ccc(-c2ccccc2)[nH]1,CSc1[c]cc(-c2ccccc2)[nH]1 + [H],5.193
oxiranyl,c1ccc(-c2ccc(C3CO3)[nH]2)cc1,[c]1cc(-c2ccccc2)[nH]c1C1CO1 + [H],5.183
H,c1ccc(-c2ccc[nH]2)cc1,[c]1c[nH]c(-c2ccccc2)c1 + [H],5.177
chloro,Clc1ccc(-c2ccccc2)[nH]1,Clc1[c]cc(-c2ccccc2)[nH]1 + [H],5.235
dimethylamino,CN(C)c1ccc(-c2ccccc2)[nH]1,CN(C)c1[c]cc(-c2ccccc2)[nH]1 + [H],5.179
methoxycarbonyl,COC(=O)c1ccc(-c2ccccc2)[nH]1,COC(=O)c1[c]cc(-c2ccccc2)[nH]1 + [H],5.210
trimethylsilyl,C[Si](C)(C)c1ccc(-c2ccccc2)[nH]1,C[Si](C)(C)c1[c]cc(-c2ccccc2)[nH]1 + [H],5.137
tert-butyl,CC(C)(C)c1ccc(-c2ccccc2)[nH]1,CC(C)(C)c1[c]cc(-c2ccccc2)[nH]1 + [H],5.156

### Deprotonation enthalpy

substituent,molecule,product,deprotonation enthalpy (eV)
H,C[Si](C)(C)c1ccc[nH]1,C[Si](C)(C)c1ccc[n-]1,15.364
phenyl,C[Si](C)(C)c1ccc(-c2ccccc2)[nH]1,C[Si](C)(C)c1ccc(-c2ccccc2)[n-]1,15.006
isopropyl,CC(C)c1ccc([Si](C)(C)C)[nH]1,CC(C)c1ccc([Si](C)(C)C)[n-]1,15.285
carboxy,C[Si](C)(C)c1ccc(C(=O)O)[nH]1,C[Si](C)(C)c1ccc(C(=O)O)[n-]1,14.623
4-pyridyl,C[Si](C)(C)c1ccc(-c2ccncc2)[nH]1,C[Si](C)(C)c1ccc(-c2ccncc2)[n-]1,14.751
benzyl,C[Si](C)(C)c1ccc(Cc2ccccc2)[nH]1,C[Si](C)(C)c1ccc(Cc2ccccc2)[n-]1,15.195
propynyl,CC#Cc1ccc([Si](C)(C)C)[nH]1,CC#Cc1ccc([Si](C)(C)C)[n-]1,15.176